Calculated bond dissociation enthalpy by substituent (gas phase, 298.15 K, from a machine-learned potential, ±1.9 kJ/mol)

| substituent | molecule | product | bond dissociation enthalpy (kJ/mol) |
| --- | --- | --- | --- |
| vinyl | C=CC(C)CCF | C=C[C](C)CCF + [H] | 352 |
| carbamoyl | CC(CCF)C(N)=O | C[C](CCF)C(N)=O + [H] | 391 |
| aminomethyl | CC(CN)CCF | C[C](CN)CCF + [H] | 402 |
| methyl | CC(C)CCF | C[C](C)CCF + [H] | 403 |
| benzyl | CC(CCF)Cc1ccccc1 | C[C](CCF)Cc1ccccc1 + [H] | 405 |